**Conformers, computed (isolated molecules, atoms numbered as in the SMILES, hydrogens last, ±0.004 eV)**

**C[C@H]1C[C@@H](N)CC[C@H]1N**

conformer	shape	relative energy (eV)
1	C3-C4-N5-H17 178°; C7-C8-N9-H24 -174°; C1 on C2 equatorial; N5 on C4 equatorial; N9 on C8 axial	0.000
2	C3-C4-N5-H17 62°; C7-C8-N9-H24 -172°; C1 on C2 equatorial; N5 on C4 equatorial; N9 on C8 axial	0.000
3	C3-C4-N5-H17 -55°; C7-C8-N9-H24 -175°; C1 on C2 equatorial; N5 on C4 equatorial; N9 on C8 axial	0.034
4	C3-C4-N5-H17 62°; C7-C8-N9-H24 57°; C1 on C2 equatorial; N5 on C4 equatorial; N9 on C8 axial	0.045
5	C3-C4-N5-H17 -168°; C7-C8-N9-H24 -164°	0.240

**COc1ccc(COC(=S)C[Si](C)(C)C)cc1**

conformer	shape	relative energy (eV)
1	C1-O2-C3-C4 180°; C5-C6-C7-O8 -81°; C6-C7-O8-C9 -93°; C7-O8-C9-S10 -6°; O8-C9-C11-Si12 -91°	0.000
2	C1-O2-C3-C4 -180°; C5-C6-C7-O8 -71°; C6-C7-O8-C9 -86°; C7-O8-C9-S10 -8°; O8-C9-C11-Si12 -77°	0.001
3	C1-O2-C3-C4 1°; C5-C6-C7-O8 -81°; C6-C7-O8-C9 -93°; C7-O8-C9-S10 -6°; O8-C9-C11-Si12 -91°	0.006
4	C1-O2-C3-C4 -1°; C5-C6-C7-O8 -109°; C6-C7-O8-C9 -177°; C7-O8-C9-S10 -3°; O8-C9-C11-Si12 -91°	0.024